## Bond strengths (computed, isolated molecules, 298.15 K, ±0.5 kcal/mol)

### O=C(O)COC(=S)Cc1ccc(C(F)(F)F)cc1

| bond | radicals formed | bond dissociation enthalpy (kcal/mol) |
| --- | --- | --- |
| C-F | O=C(O)COC(=S)Cc1ccc([C](F)F)cc1 + [F] | 118.9 |
| C-H | O=C(O)COC(=S)Cc1c[c]c(C(F)(F)F)cc1 + [H] | 113.9 |
| C-H | O=C(O)COC(=S)Cc1[c]cc(C(F)(F)F)cc1 + [H] | 113.1 |
| O-H | [O]C(=O)COC(=S)Cc1ccc(C(F)(F)F)cc1 + [H] | 111.3 |
| C-C | O=C(O)COC(=S)Cc1cc[c]cc1 + F[C](F)F | 111.0 |
| C-O | O=[C]COC(=S)Cc1ccc(C(F)(F)F)cc1 + [OH] | 108.9 |
| C-O | [O]CC(=O)O + FC(F)(F)c1ccc(C[C]=S)cc1 | 96.6 |
| C-H | O=C(O)[CH]OC(=S)Cc1ccc(C(F)(F)F)cc1 + [H] | 92.5 |
| C-C | [CH2]C(=S)OCC(=O)O + FC(F)(F)c1cc[c]cc1 | 91.9 |
| C-C | O=[C]O + [CH2]OC(=S)Cc1ccc(C(F)(F)F)cc1 | 88.9 |
| C-H | O=C(O)COC(=S)[CH]c1ccc(C(F)(F)F)cc1 + [H] | 81.9 |
| C-C | O=C(O)CO[C]=S + [CH2]c1ccc(C(F)(F)F)cc1 | 78.7 |
| C-O | [CH2]C(=O)O + [O]C(=S)Cc1ccc(C(F)(F)F)cc1 | 57.8 |

### C=CCCC(C)C

| bond | radicals formed | bond dissociation enthalpy (kcal/mol) |
| --- | --- | --- |
| C-H | [CH]=CCCC(C)C + [H] | 111.1 |
| C-H | C=[C]CCC(C)C + [H] | 107.6 |
| C-H | [CH2]C(C)CCC=C + [H] | 101.6 |
| C-C | [CH]=C + [CH2]CC(C)C | 100.3 |
| C-H | C=CC[CH]C(C)C + [H] | 99.4 |
| C-H | C=CCC[C](C)C + [H] | 96.7 |
| C-C | C=CCC[CH]C + [CH3] | 88.1 |
| C-C | [CH2]CC=C + C[CH]C | 87.6 |
| C-H | C=C[CH]CC(C)C + [H] | 85.0 |
| C-C | [CH2]C=C + [CH2]C(C)C | 74.5 |

### CC(=O)C=CC(C)C

| bond | radicals formed | bond dissociation enthalpy (kcal/mol) |
| --- | --- | --- |
| C-H | CC(=O)[C]=CC(C)C + [H] | 109.7 |
| C-H | CC(=O)C=[C]C(C)C + [H] | 107.6 |
| C-H | [CH2]C(C)C=CC(C)=O + [H] | 102.0 |
| C-C | [CH]=CC(C)=O + C[CH]C | 99.9 |
| C-C | C[C]=O + [CH]=CC(C)C | 96.7 |
| C-H | [CH2]C(=O)C=CC(C)C + [H] | 96.3 |
| C-C | [CH3] + CC(C)C=C[C]=O | 84.0 |
| C-H | C[C](C)C=CC(C)=O + [H] | 79.5 |
| C-C | C[CH]C=CC(C)=O + [CH3] | 70.9 |

### CS(=O)(=O)OCCC1CO1

| bond | radicals formed | bond dissociation enthalpy (kcal/mol) |
| --- | --- | --- |
| C-H | [CH2]S(=O)(=O)OCCC1CO1 + [H] | 104.5 |
| C-H | CS(=O)(=O)OCCC1[CH]O1 + [H] | 104.5 |
| C-H | CS(=O)(=O)OCC[C]1CO1 + [H] | 103.3 |
| C-H | CS(=O)(=O)O[CH]CC1CO1 + [H] | 99.0 |
| C-H | CS(=O)(=O)OC[CH]C1CO1 + [H] | 98.8 |
| C-C | [CH2]COS(C)(=O)=O + [CH]1CO1 | 98.1 |
| C-C | [CH2]OS(C)(=O)=O + [CH2]C1CO1 | 89.3 |
| C-O | CS([O])(=O)=O + [CH2]CC1CO1 | 89.2 |
| O-S | C[S](=O)=O + [O]CCC1CO1 | 82.1 |
| C-S | [CH3] + O=[S](=O)OCCC1CO1 | 78.9 |

### CSCNC(=O)OCC#N

| bond | radicals formed | bond dissociation enthalpy (kcal/mol) |
| --- | --- | --- |
| C-C | [CH2]OC(=O)NCSC + [C]#N | 114.8 |
| N-H | CSC[N]C(=O)OCC#N + [H] | 108.0 |
| C-N | CSC[NH] + N#CCO[C]=O | 104.7 |
| C-O | CSCN[C]=O + N#CC[O] | 100.4 |
| C-H | [CH2]SCNC(=O)OCC#N + [H] | 95.1 |
| C-H | CS[CH]NC(=O)OCC#N + [H] | 92.9 |
| C-H | CSCNC(=O)O[CH]C#N + [H] | 92.3 |
| C-N | [CH2]SC + N#CCOC([NH])=O | 91.3 |
| C-O | CSCNC([O])=O + [CH2]C#N | 77.6 |
| C-S | [CH3] + N#CCOC(=O)NC[S] | 75.8 |
| C-S | C[S] + [CH2]NC(=O)OCC#N | 68.7 |

### CC(=O)c1cc([N+](=O)[O-])ccn1

| bond | radicals formed | bond dissociation enthalpy (kcal/mol) |
| --- | --- | --- |
| C-H | CC(=O)c1[c]c([N+](=O)[O-])ccn1 + [H] | 118.2 |
| C-H | CC(=O)c1cc([N+](=O)[O-])[c]cn1 + [H] | 116.7 |
| C-H | CC(=O)c1cc([N+](=O)[O-])c[c]n1 + [H] | 108.9 |
| C-H | [CH2]C(=O)c1cc([N+](=O)[O-])ccn1 + [H] | 95.5 |
| C-C | C[C]=O + O=[N+]([O-])c1c[c]ncc1 | 94.0 |
| C-C | [CH3] + O=[C]c1cc([N+](=O)[O-])ccn1 | 89.5 |
| C-N | CC(=O)c1c[c]ccn1 + O=[N+][O-] | 69.5 |

### CC(=O)OCSCC(N)=O

| bond | radicals formed | bond dissociation enthalpy (kcal/mol) |
| --- | --- | --- |
| N-H | CC(=O)OCSCC([NH])=O + [H] | 114.1 |
| C-N | CC(=O)OCSC[C]=O + [NH2] | 100.1 |
| C-H | [CH2]C(=O)OCSCC(N)=O + [H] | 98.6 |
| C-O | C[C]=O + NC(=O)CSC[O] | 97.7 |
| C-H | CC(=O)O[CH]SCC(N)=O + [H] | 96.2 |
| C-C | [CH3] + NC(=O)CSCO[C]=O | 96.1 |
| C-H | CC(=O)OCS[CH]C(N)=O + [H] | 91.6 |
| C-C | [CH2]SCOC(C)=O + N[C]=O | 82.4 |
| C-O | CC([O])=O + [CH2]SCC(N)=O | 82.4 |
| C-S | [CH2]OC(C)=O + NC(=O)C[S] | 74.2 |
| C-S | CC(=O)OC[S] + [CH2]C(N)=O | 72.0 |

### O=C1OCC1B(O)O

| bond | radicals formed | bond dissociation enthalpy (kcal/mol) |
| --- | --- | --- |
| B-O | O=C1OCC1[B]O + [OH] | 151.1 |
| O-H | [O]B(O)C1COC1=O + [H] | 116.9 |
| C-B | O=C1[CH]CO1 + O[B]O | 106.1 |
| C-H | O=C1O[CH]C1B(O)O + [H] | 102.0 |
| C-H | O=C1OC[C]1B(O)O + [H] | 94.9 |